Conformers, calculated (gas phase, atoms numbered as in the SMILES, hydrogens last, from a machine-learned potential, ±0.4 kJ/mol)

CC(C)(C)CO/C=C/Br

| conformer | shape | ΔE (kJ/mol) |
| --- | --- | --- |
| 1 | C1-C2-C5-O6 180°; C2-C5-O6-C7 180°; C5-O6-C7-C8 0° | 0.00 |
| 2 | C1-C2-C5-O6 -61°; C2-C5-O6-C7 -173°; C5-O6-C7-C8 -164° | 8.45 |
| 3 | C1-C2-C5-O6 59°; C2-C5-O6-C7 96°; C5-O6-C7-C8 -167° | 9.80 |

CC(C)(C)CO/C=C\Br

| conformer | shape | ΔE (kJ/mol) |
| --- | --- | --- |
| 1 | C1-C2-C5-O6 -61°; C2-C5-O6-C7 -179°; C5-O6-C7-C8 -180° | 0.00 |
| 2 | C1-C2-C5-O6 179°; C2-C5-O6-C7 174°; C5-O6-C7-C8 171° | 0.18 |
| 3 | C1-C2-C5-O6 61°; C2-C5-O6-C7 -180°; C5-O6-C7-C8 -1° | 10.94 |

CC(C)(C)CO/C=C/C#N

| conformer | shape | ΔE (kJ/mol) |
| --- | --- | --- |
| 1 | C1-C2-C5-O6 -61°; C2-C5-O6-C7 -180°; C5-O6-C7-C8 0° | 0.00 |
| 2 | C1-C2-C5-O6 -61°; C2-C5-O6-C7 -180°; C5-O6-C7-C8 178° | 7.20 |
| 3 | C1-C2-C5-O6 -178°; C2-C5-O6-C7 -98°; C5-O6-C7-C8 174° | 7.70 |
| 4 | C1-C2-C5-O6 -64°; C2-C5-O6-C7 105°; C5-O6-C7-C8 -3° | 10.59 |

CC(C)(C)CO/C=C/C(=O)O

| conformer | shape | ΔE (kJ/mol) |
| --- | --- | --- |
| 1 | C1-C2-C5-O6 -61°; C2-C5-O6-C7 -180°; C5-O6-C7-C8 0°; C7-C8-C9-O10 0°; C8-C9-O11-H25 -180° | 0.00 |
| 2 | C1-C2-C5-O6 -180°; C2-C5-O6-C7 -180°; C5-O6-C7-C8 0°; C7-C8-C9-O10 -180°; C8-C9-O11-H25 -180° | 1.34 |
| 3 | C1-C2-C5-O6 -179°; C2-C5-O6-C7 -180°; C5-O6-C7-C8 -178°; C7-C8-C9-O10 1°; C8-C9-O11-H25 180° | 7.73 |
| 4 | C1-C2-C5-O6 59°; C2-C5-O6-C7 99°; C5-O6-C7-C8 -175°; C7-C8-C9-O10 0°; C8-C9-O11-H25 180° | 7.91 |
| 5 | C1-C2-C5-O6 177°; C2-C5-O6-C7 105°; C5-O6-C7-C8 -3°; C7-C8-C9-O10 0°; C8-C9-O11-H25 -180° | 9.95 |

CC(C)(C)CO/C=C\C=O

| conformer | shape | ΔE (kJ/mol) |
| --- | --- | --- |
| 1 | C1-C2-C5-O6 -180°; C2-C5-O6-C7 179°; C5-O6-C7-C8 178°; C7-C8-C9-O10 180° | 0.00 |
| 2 | C1-C2-C5-O6 -60°; C2-C5-O6-C7 -101°; C5-O6-C7-C8 172°; C7-C8-C9-O10 -180° | 0.69 |
| 3 | C1-C2-C5-O6 180°; C2-C5-O6-C7 179°; C5-O6-C7-C8 1°; C7-C8-C9-O10 180° | 8.87 |

CC(C)(C)CO/C=C\Cc1ccccc1

| conformer | shape | ΔE (kJ/mol) |
| --- | --- | --- |
| 1 | C1-C2-C5-O6 -180°; C2-C5-O6-C7 173°; C5-O6-C7-C8 163°; C7-C8-C9-C10 100°; C8-C9-C10-C11 120° | 0.00 |
| 2 | C1-C2-C5-O6 60°; C2-C5-O6-C7 -180°; C5-O6-C7-C8 175°; C7-C8-C9-C10 -99°; C8-C9-C10-C11 63° | 0.30 |
| 3 | C1-C2-C5-O6 59°; C2-C5-O6-C7 176°; C5-O6-C7-C8 166°; C7-C8-C9-C10 -101°; C8-C9-C10-C11 -102° | 0.91 |
| 4 | C1-C2-C5-O6 63°; C2-C5-O6-C7 -96°; C5-O6-C7-C8 169°; C7-C8-C9-C10 -115°; C8-C9-C10-C11 70° | 1.74 |
| 5 | C1-C2-C5-O6 -63°; C2-C5-O6-C7 97°; C5-O6-C7-C8 -166°; C7-C8-C9-C10 114°; C8-C9-C10-C11 99° | 1.83 |